Geometry, computed (isolated molecules, Å, at the energy minimum):

23
C6H11NO5
C 0.0533 0.0458 1.6004
O 1.5494 1.5020 -2.7099
O -0.7359 0.2717 -1.8216
H -1.2820 0.8464 -3.6687
O -0.4094 1.8838 -0.2726
H 1.2044 -2.4141 1.0006
H -0.7691 0.6487 1.9762
C -0.8564 1.3021 -2.7789
H -1.2954 -2.3869 1.5904
H 0.9680 0.6318 1.5677
H 1.5301 -2.6943 2.7216
H 2.2471 -1.3011 1.9060
C -0.9908 -1.8998 2.5231
C -0.4578 0.7221 -0.5850
H -0.8261 -2.6669 3.2772
H -1.5092 2.0995 -2.4301
O 0.3464 2.9023 -3.9937
O -0.2746 -0.3162 0.2066
N 0.2227 -1.1144 2.3726
C 0.4942 1.8865 -3.1239
H -1.8000 -1.2543 2.8600
H 1.2327 3.2319 -4.1873
C 1.3586 -1.9269 1.9693

Structure: CN(C)COC(=O)OCC(=O)O

23
C6H10F3NO3
H -1.0425 -1.1195 -2.2724
H -2.6910 0.4375 0.5053
O 0.1825 -0.3239 -0.8787
H -2.3128 2.1688 -2.6713
C -2.3524 1.1694 -0.2235
H -3.1557 1.8785 -0.4143
O 1.7145 -0.1013 0.6128
C -1.1965 -0.6365 -1.3130
H -0.6234 1.9503 -2.1794
F 4.1083 -1.4431 1.2148
O -0.3143 -0.8732 1.2620
H -1.5056 1.7195 0.2062
H 1.3741 -0.3559 2.6416
C 3.0410 -1.5179 2.0101
H 2.8224 0.5853 2.1657
H -1.6173 -1.3176 -0.5809
C -1.5384 1.4283 -2.4803
C 2.1930 -0.2686 1.9332
F 2.3546 -2.6049 1.6621
H -1.3420 0.8883 -3.4048
C 0.4348 -0.4803 0.4081
N -2.0092 0.4999 -1.4666
F 3.4758 -1.6832 3.2633

Structure: CN(C)COC(=O)OCC(F)(F)F

31
C11H15NO4
H 4.9202 -0.1055 -2.1161
C -1.5187 -2.9359 1.6281
C -2.6634 -0.8681 2.0183
H 0.8367 3.1328 0.6076
C 3.0540 0.6453 -2.8779
H 2.1424 1.3123 0.8187
C 1.8284 1.2122 -2.5651
H 1.1107 1.4649 -3.3320
H -0.5191 -2.5449 1.4070
C -2.5411 -1.7620 -0.2105
C 3.6317 0.5942 -0.5494
H -2.7514 -1.1426 3.0646
H -2.6722 -2.7018 -0.7437
H 3.2997 0.4477 -3.9118
H -1.5900 -3.1204 2.6986
H -3.3482 -1.0852 -0.4792
H 4.3243 0.3464 0.2425
C -0.0050 2.5594 0.2246
H -1.6436 -3.8822 1.1051
H -1.5930 -1.3147 -0.5349
C 2.4003 1.1571 -0.2172
H -3.4867 -0.2388 1.6961
O 0.2683 2.0316 -1.0313
O -0.2226 1.5406 1.1913
O -1.4400 -0.0449 1.9918
O -2.3701 1.3755 0.4919
C 3.9656 0.3361 -1.8709
N -2.5745 -2.0244 1.2196
C 1.5066 1.4719 -1.2353
C -1.4496 0.9831 1.1564
H -0.8999 3.1605 0.1131

Structure: CN(C)COC(=O)OCOc1ccccc1

21
C5H11NO3S
O 0.2828 -0.0745 0.0017
H 2.7901 2.3776 -1.3556
H -0.5287 0.9302 1.6247
O 0.5328 2.1120 -0.4877
C -2.0655 -1.7396 0.3338
H -2.7182 -1.1550 -0.3122
H -1.2446 -2.3584 2.7841
C -0.8875 0.2846 0.8271
H 0.8910 2.8788 -2.8633
C 2.6023 1.5332 -2.0103
H 0.1961 -2.1060 1.7812
H -0.2474 -0.9212 3.0254
C 0.8682 0.9565 -0.5797
N -1.4859 -0.8739 1.3474
H 3.5330 1.0752 -2.3254
H -1.3059 -2.2291 -0.2851
H -1.5775 0.8258 0.1855
S 1.7599 2.0861 -3.4989
C -0.6428 -1.6062 2.2776
O 1.9103 0.5109 -1.2930
H -2.6626 -2.5070 0.8225

Structure: CN(C)COC(=O)OCS

22
C5H10N2O5
O 0.7685 -1.9328 -0.8350
H -1.5795 1.3694 -1.5477
H -1.2436 0.5613 0.8505
H -1.6424 2.1965 1.4010
O -1.2233 -2.2196 0.8218
H -0.0936 1.4651 1.8498
H 0.7915 -3.9303 -0.6328
C 1.0711 -0.7656 -0.2017
H -0.6786 2.8146 -2.0461
O -0.4632 -4.1140 1.5718
H 1.4271 2.1310 -1.3385
H 1.6588 -3.0378 0.6727
N -0.2210 2.1636 -0.1160
C 0.9980 1.5904 -0.5016
H 1.6834 1.5262 0.3370
C 0.8179 -3.0429 -0.0130
N -0.4100 -3.1195 0.8703
H -1.9907 2.9551 -0.8710
O 0.8522 0.2129 -1.0490
C -1.1689 2.3256 -1.2062
O 1.4787 -0.7056 0.9261
C -0.8324 1.5562 1.0574

Structure: CN(C)COC(=O)OC[N+](=O)[O-]

23
C5H13NO3Si
H 1.6161 -3.3981 0.4036
H 2.0752 0.0269 1.3923
H -0.1983 3.1617 -1.2030
H -0.8782 -0.9663 1.6616
C 0.4431 0.8364 -0.2057
C -0.9324 2.3628 -1.3140
H -0.3824 -1.9321 3.0598
H -2.8564 1.4060 -3.0395
H 2.6488 -1.3150 0.3445
H -0.0425 -2.8263 0.1407
H 0.2707 -0.3000 2.8336
C -0.0367 -1.2092 2.3231
N 1.0927 -1.7720 1.6019
Si -1.8765 2.5011 -2.9355
O 1.0117 -0.3559 -0.3460
H 0.3709 -3.7230 1.6137
H -1.6001 2.4230 -0.4537
H -0.9417 2.4462 -4.0725
H -2.5794 3.7986 -2.9297
O 0.5334 1.5773 0.7388
C 0.7347 -2.9903 0.8957
O -0.2612 1.0878 -1.3153
C 1.7885 -0.8398 0.8057

Structure: CN(C)COC(=O)OC[SiH3]